# Bond lengths and angles, calculated (isolated molecules, atoms numbered as in the SMILES, hydrogens last)

## C=C(C)[C@H]1C[N@]1C1CC1

bond,length (Å)
C1=C2,1.333
C2-C3,1.499
C2-C4,1.486
C4-C5,1.492
C5-N6,1.460
N6-C7,1.436
C7-C8,1.495
C8-C9,1.509
N6-C4,1.454
C9-C7,1.495

angle,value (degrees)
C1-C2-C3,123.3
C1-C2-C4,121.9
C3-C2-C4,114.8
C2-C4-C5,121.3
C2-C4-N6,118.9
C5-C4-N6,59.4
C4-C5-N6,59.0
C5-N6-C7,114.6
C5-N6-C4,61.6
C7-N6-C4,114.7
N6-C7-C8,116.8
N6-C7-C9,116.7
C8-C7-C9,60.6
C7-C8-C9,59.7

## C=CCOC(=O)CN

bond,length (Å)
C1=C2,1.331
C2-C3,1.488
C3-O4,1.442
O4-C5,1.342
C5=O6,1.204
C5-C7,1.516
C7-N8,1.445

angle,value (degrees)
C1-C2-C3,122.9
C2-C3-O4,107.6
C3-O4-C5,114.7
O4-C5-O6,123.9
O4-C5-C7,110.9
O6-C5-C7,125.1
C5-C7-N8,115.1

## CC(=O)c1cccc(C(N)=O)c1

bond,length (Å)
C1-C2,1.507
C2=O3,1.215
C2-C4,1.496
C4:C5,1.393
C5:C6,1.392
C6:C7,1.386
C7:C8,1.397
C8-C9,1.499
C9-N10,1.361
C9=O11,1.217
C8:C12,1.389
C12:C4,1.396

angle,value (degrees)
C1-C2-O3,121.1
C1-C2-C4,118.5
O3-C2-C4,120.4
C2-C4-C5,122.4
C2-C4-C12,118.1
C5-C4-C12,119.5
C4-C5-C6,120.2
C5-C6-C7,120.1
C6-C7-C8,120.2
C7-C8-C9,117.2
C7-C8-C12,119.6
C9-C8-C12,123.3
C8-C9-N10,116.4
C8-C9-O11,121.4

## F[C@H]1O[C@H]1Cc1ccccc1

bond,length (Å)
F1-C2,1.358
C2-O3,1.383
O3-C4,1.457
C4-C5,1.504
C5-C6,1.507
C6:C7,1.393
C7:C8,1.392
C8:C9,1.390
C9:C10,1.392
C10:C11,1.390
C4-C2,1.453
C11:C6,1.396

angle,value (degrees)
F1-C2-O3,115.2
F1-C2-C4,118.8
O3-C2-C4,61.8
C2-O3-C4,61.5
O3-C4-C5,116.8
O3-C4-C2,56.7
C5-C4-C2,121.3
C4-C5-C6,110.2
C5-C6-C7,121.0
C5-C6-C11,120.1
C7-C6-C11,118.9
C6-C7-C8,120.7
C7-C8-C9,120.0
C8-C9-C10,119.7

## OC[C@H]1CCC[C@H](F)N1

bond,length (Å)
O1-C2,1.413
C2-C3,1.520
C3-C4,1.521
C4-C5,1.523
C5-C6,1.523
C6-C7,1.511
C7-F8,1.418
C7-N9,1.419
N9-C3,1.470

angle,value (degrees)
O1-C2-C3,112.2
C2-C3-C4,112.4
C2-C3-N9,106.9
C4-C3-N9,109.4
C3-C4-C5,111.0
C4-C5-C6,109.9
C5-C6-C7,110.7
C6-C7-F8,107.3
C6-C7-N9,112.2
F8-C7-N9,110.7
C7-N9-C3,115.9

## OC[C@H]1CCC[C@@H](F)N1

bond,length (Å)
O1-C2,1.410
C2-C3,1.516
C3-C4,1.524
C4-C5,1.527
C5-C6,1.529
C6-C7,1.513
C7-F8,1.380
C7-N9,1.443
N9-C3,1.470

angle,value (degrees)
O1-C2-C3,111.3
C2-C3-C4,113.4
C2-C3-N9,107.4
C4-C3-N9,112.1
C3-C4-C5,110.3
C4-C5-C6,111.0
C5-C6-C7,109.5
C6-C7-F8,109.3
C6-C7-N9,113.3
F8-C7-N9,107.7
C7-N9-C3,110.7